# Effects of one substituent, computed (gas phase, 298.15 K, from a machine-learned potential, ±2 kJ/mol)

## Bond dissociation enthalpy

substituent,molecule,product,bond dissociation enthalpy (kJ/mol)
methylthio,COC(=O)C(NC(=O)c1ccccc1)SC,COC(=O)C([NH])SC + O=[C]c1ccccc1,399.5
hydroxy,COC(=O)C(O)NC(=O)c1ccccc1,COC(=O)C([NH])O + O=[C]c1ccccc1,400.2
mercapto,COC(=O)C(S)NC(=O)c1ccccc1,COC(=O)C([NH])S + O=[C]c1ccccc1,402.2
H,COC(=O)CNC(=O)c1ccccc1,COC(=O)C[NH] + O=[C]c1ccccc1,405.0
bromo,COC(=O)C(Br)NC(=O)c1ccccc1,COC(=O)C([NH])Br + O=[C]c1ccccc1,405.4
cyano,COC(=O)C(C#N)NC(=O)c1ccccc1,COC(=O)C([NH])C#N + O=[C]c1ccccc1,407.6
fluoro,COC(=O)C(F)NC(=O)c1ccccc1,COC(=O)C([NH])F + O=[C]c1ccccc1,407.7
tert-butyl,COC(=O)C(NC(=O)c1ccccc1)C(C)(C)C,COC(=O)C([NH])C(C)(C)C + O=[C]c1ccccc1,408.2
acetoxy,COC(=O)C(NC(=O)c1ccccc1)OC(C)=O,COC(=O)C([NH])OC(C)=O + O=[C]c1ccccc1,408.3
vinyl,C=CC(NC(=O)c1ccccc1)C(=O)OC,C=CC([NH])C(=O)OC + O=[C]c1ccccc1,408.8
acetyl,COC(=O)C(NC(=O)c1ccccc1)C(C)=O,COC(=O)C([NH])C(C)=O + O=[C]c1ccccc1,408.8
nitro,COC(=O)C(NC(=O)c1ccccc1)[N+](=O)[O-],COC(=O)C([NH])[N+](=O)[O-] + O=[C]c1ccccc1,408.9
hydroxymethyl,COC(=O)C(CO)NC(=O)c1ccccc1,COC(=O)C([NH])CO + O=[C]c1ccccc1,409.0
methyl,COC(=O)C(C)NC(=O)c1ccccc1,COC(=O)C(C)[NH] + O=[C]c1ccccc1,409.2
ethynyl,C#CC(NC(=O)c1ccccc1)C(=O)OC,C#CC([NH])C(=O)OC + O=[C]c1ccccc1,409.3
cyclopropyl,COC(=O)C(NC(=O)c1ccccc1)C1CC1,COC(=O)C([NH])C1CC1 + O=[C]c1ccccc1,409.4
isopropyl,COC(=O)C(NC(=O)c1ccccc1)C(C)C,COC(=O)C([NH])C(C)C + O=[C]c1ccccc1,409.8
methylsulfonyl,COC(=O)C(NC(=O)c1ccccc1)S(C)(=O)=O,COC(=O)C([NH])S(C)(=O)=O + O=[C]c1ccccc1,409.8
aminomethyl,COC(=O)C(CN)NC(=O)c1ccccc1,COC(=O)C([NH])CN + O=[C]c1ccccc1,410.1
ethyl,CCC(NC(=O)c1ccccc1)C(=O)OC,CCC([NH])C(=O)OC + O=[C]c1ccccc1,410.5
amino,COC(=O)C(N)NC(=O)c1ccccc1,COC(=O)C([NH])N + O=[C]c1ccccc1,411.2
chloro,COC(=O)C(Cl)NC(=O)c1ccccc1,COC(=O)C([NH])Cl + O=[C]c1ccccc1,411.4
methoxy,COC(=O)C(NC(=O)c1ccccc1)OC,COC(=O)C([NH])OC + O=[C]c1ccccc1,411.6
methoxycarbonyl,COC(=O)C(NC(=O)c1ccccc1)C(=O)OC,COC(=O)C([NH])C(=O)OC + O=[C]c1ccccc1,412.7
trifluoromethyl,COC(=O)C(NC(=O)c1ccccc1)C(F)(F)F,COC(=O)C([NH])C(F)(F)F + O=[C]c1ccccc1,413.1
dimethylamino,COC(=O)C(NC(=O)c1ccccc1)N(C)C,COC(=O)C([NH])N(C)C + O=[C]c1ccccc1,413.3
carbamoyl,COC(=O)C(NC(=O)c1ccccc1)C(N)=O,COC(=O)C([NH])C(N)=O + O=[C]c1ccccc1,414.2
acetamido,COC(=O)C(NC(C)=O)NC(=O)c1ccccc1,COC(=O)C([NH])NC(C)=O + O=[C]c1ccccc1,414.5
formyl,COC(=O)C(C=O)NC(=O)c1ccccc1,COC(=O)C([NH])C=O + O=[C]c1ccccc1,415.1
carboxy,COC(=O)C(NC(=O)c1ccccc1)C(=O)O,COC(=O)C([NH])C(=O)O + O=[C]c1ccccc1,420.4

substituent,molecule,product,bond dissociation enthalpy (kJ/mol)
aminomethyl,NCCNC(=O)OCCl,NCCNC(=O)O[CH]Cl + [H],403.4
hydroxymethyl,O=C(NCCO)OCCl,O=C(NCCO)O[CH]Cl + [H],403.6
acetyl,CC(=O)CNC(=O)OCCl,CC(=O)CNC(=O)O[CH]Cl + [H],404.3
methyl,CCNC(=O)OCCl,CCNC(=O)O[CH]Cl + [H],404.4
cyclopropyl,O=C(NCC1CC1)OCCl,O=C(NCC1CC1)O[CH]Cl + [H],405.4
acetoxy,CC(=O)OCNC(=O)OCCl,CC(=O)OCNC(=O)O[CH]Cl + [H],405.4
hydroxy,O=C(NCO)OCCl,O=C(NCO)O[CH]Cl + [H],405.7
formyl,O=CCNC(=O)OCCl,O=CCNC(=O)O[CH]Cl + [H],406.2
H,CNC(=O)OCCl,CNC(=O)O[CH]Cl + [H],406.2
ethyl,CCCNC(=O)OCCl,CCCNC(=O)O[CH]Cl + [H],406.7
fluoro,O=C(NCF)OCCl,O=C(NCF)O[CH]Cl + [H],407.3
vinyl,C=CCNC(=O)OCCl,C=CCNC(=O)O[CH]Cl + [H],407.6
nitro,O=C(NC[N+](=O)[O-])OCCl,O=C(NC[N+](=O)[O-])O[CH]Cl + [H],408.9
bromo,O=C(NCBr)OCCl,O=C(NCBr)O[CH]Cl + [H],409.1
carboxy,O=C(O)CNC(=O)OCCl,O=C(O)CNC(=O)O[CH]Cl + [H],410.8
dimethylamino,CN(C)CNC(=O)OCCl,CN(C)CNC(=O)O[CH]Cl + [H],411.5
benzyl,O=C(NCCc1ccccc1)OCCl,O=C(NCCc1ccccc1)O[CH]Cl + [H],411.9
phenyl,O=C(NCc1ccccc1)OCCl,O=C(NCc1ccccc1)O[CH]Cl + [H],412.6
ethynyl,C#CCNC(=O)OCCl,C#CCNC(=O)O[CH]Cl + [H],413.0
isopropyl,CC(C)CNC(=O)OCCl,CC(C)CNC(=O)O[CH]Cl + [H],413.1
methoxycarbonyl,COC(=O)CNC(=O)OCCl,COC(=O)CNC(=O)O[CH]Cl + [H],413.2
tert-butyl,CC(C)(C)CNC(=O)OCCl,CC(C)(C)CNC(=O)O[CH]Cl + [H],413.5
trifluoromethyl,O=C(NCC(F)(F)F)OCCl,O=C(NCC(F)(F)F)O[CH]Cl + [H],413.5
amino,NCNC(=O)OCCl,NCNC(=O)O[CH]Cl + [H],413.5
mercapto,O=C(NCS)OCCl,O=C(NCS)O[CH]Cl + [H],413.7
methylsulfonyl,CS(=O)(=O)CNC(=O)OCCl,CS(=O)(=O)CNC(=O)O[CH]Cl + [H],414.2
chloro,O=C(NCCl)OCCl,O=C(NCCl)O[CH]Cl + [H],414.2
acetamido,CC(=O)NCNC(=O)OCCl,CC(=O)NCNC(=O)O[CH]Cl + [H],414.4
cyano,N#CCNC(=O)OCCl,N#CCNC(=O)O[CH]Cl + [H],414.8
methylthio,CSCNC(=O)OCCl,CSCNC(=O)O[CH]Cl + [H],414.9
carbamoyl,NC(=O)CNC(=O)OCCl,NC(=O)CNC(=O)O[CH]Cl + [H],415.0
methoxy,COCNC(=O)OCCl,COCNC(=O)O[CH]Cl + [H],421.3

## Proton affinity

substituent,molecule,product,proton affinity (kJ/mol)
trifluoromethoxy,O=C(O)C(NOC(F)(F)F)B(O)O,O=C(O)C([NH2+]OC(F)(F)F)B(O)O,847.0
fluoro,O=C(O)C(NF)B(O)O,O=C(O)C([NH2+]F)B(O)O,851.8
mercapto,O=C(O)C(NS)B(O)O,O=C(O)C([NH2+]S)B(O)O,883.9
H,NC(B(O)O)C(=O)O,[NH3+]C(B(O)O)C(=O)O,906.3
2-thienyl,O=C(O)C(Nc1cccs1)B(O)O,O=C(O)C([NH2+]c1cccs1)B(O)O,924.2
dimethylamino,CN(C)NC(B(O)O)C(=O)O,CN(C)[NH2+]C(B(O)O)C(=O)O,929.7
4-methylphenyl,Cc1ccc(NC(B(O)O)C(=O)O)cc1,Cc1ccc([NH2+]C(B(O)O)C(=O)O)cc1,930.3
ethyl,CCNC(B(O)O)C(=O)O,CC[NH2+]C(B(O)O)C(=O)O,943.4